Calculated reaction energies (gas phase, 298.15 K, from a machine-learned potential, ±2 kJ/mol):

reaction,type,heat of reaction (kJ/mol),Gibbs energy of reaction (kJ/mol)
NCCCC(F)F + ClCl (chlorine) = NCC(Cl)CC(F)F + Cl (hydrogen chloride),chlorination of a saturated carbon,-132.3,-129.7
NCCCC(F)F + C (methane) = CC(F)F + CCCN,exchange of groups with methane,10.1,0.5
NCCCC(F)F + ClCl (chlorine) = NCCC(Cl)C(F)F + Cl (hydrogen chloride),chlorination of a saturated carbon,-120.9,-118.5
NCCCC(F)F + C (methane) = CCC(F)F + CCN (ethylamine),exchange of groups with methane,11.1,1.7